**Isomers (computed, gas phase, 298.15 K)**

**C5H8N2O5S (±1 kJ/mol)**

isomer,ΔH relative to the lowest isomer listed (kJ/mol)
CS(=O)(=O)/C=N/OC(=O)CC(N)=O,0.0
CS(=O)(=O)/C=N\OC(=O)CC(N)=O,10.9

**C8H8BrNO (±2 kJ/mol)**

isomer,ΔH relative to the lowest isomer listed (kJ/mol)
CC(=O)Nc1ccc(Br)cc1,0.0
O=C(CBr)Nc1ccccc1,5.2
CNC(=O)c1cccc(Br)c1,10.5
O=C(CBr)Cc1ccncc1,75.1
N#CC[C@@H](Br)Cc1ccco1,121.1
Br/C=N\COc1ccccc1,139.9
Nc1ccc([C@@H]2O[C@H]2Br)cc1,145.6
Br[N@@]1C[C@@H]1Oc1ccccc1,269.2

**C9H18F2S2Si (±1 kJ/mol)**

isomer,ΔH relative to the lowest isomer listed (kJ/mol)
C[Si](C)(C)[C@@H]1C[C@H](F)[C@@H](SCF)CS1,0.0
C[Si](C)(C)[C@@H]1C[C@@H](F)[C@@H](SCF)CS1,0.8
C[Si](C)(C)[C@@H]1C[C@@H](F)[C@H](SCF)CS1,0.8
C[Si](C)(C)[C@@H]1C[C@H](F)[C@H](SCF)CS1,1.2

**C9H13N (±0.8 kJ/mol)**

isomer,ΔH relative to the lowest isomer listed (kJ/mol)
N#C[C@@H]1CC[C@H]1C1CCC1,0.0
N#C[C@@H]1CC[C@@H]1C1CCC1,1.8

**C14H13N3OS (±3 kJ/mol)**

isomer,ΔH relative to the lowest isomer listed (kJ/mol)
OCCc1ccc(Cc2cnsn2)c2ncccc12,0.0
NCc1ccccc1COc1cnc2ncsc2c1,42.7

**C6H14N2O2 (±0.8 kJ/mol)**

isomer,ΔH relative to the lowest isomer listed (kJ/mol)
CN(C)C[C@@](N)(O)[C@H]1CO1,0.0
CN(C)C[C@@](N)(O)[C@@H]1CO1,0.5

**C8H11NO3 (±0.9 kJ/mol)**

isomer,ΔH relative to the lowest isomer listed (kJ/mol)
NC(=O)COC(=O)/C=C/C1CC1,0.0
NC(=O)COC(=O)/C=C\C1CC1,4.9

**C7H18N2 (±1.7 kJ/mol)**

isomer,ΔH relative to the lowest isomer listed (kJ/mol)
CN(C)CCCCCN,0.0
CN(C)CCCN(C)C,40.6